Calculated tautomers (isolated molecules, 298.15 K, ±0.5 kcal/mol):

| tautomer A | tautomer B | ΔH (A to B) (kcal/mol) | ΔG (A to B) (kcal/mol) | B at equilibrium (%) |
| --- | --- | --- | --- | --- |
| CC(O)=NC1CC(=O)N(C2CC2)C1 | CC(=O)NC1CC(=O)N(C2CC2)C1 | -12.8 | -13.0 | >99 |
| C=C(O)NC1CC(=O)N(C2CC2)C1 | CC(=O)NC1CC(=O)N(C2CC2)C1 | -24.5 | -25.5 | >99 |
| CC(=O)NC1C=C(O)N(C2CC2)C1 | CC(=O)NC1CC(=O)N(C2CC2)C1 | -23.9 | -24.2 | >99 |
| C=C(O)NC1C=C(O)N(C2CC2)C1 | CC(=O)NC1CC(=O)N(C2CC2)C1 | -49.8 | -50.8 | >99 |
| CC(C)CC(=CO)N=O | CC(C)CC(C=O)N=O | 4.3 | 3.1 | <1 |
| CC(C)CC(C=O)=NO | CC(C)CC(C=O)N=O | 21.9 | 21.0 | <1 |
| O=NC(C[SiH3])c1ccc(C(F)(F)F)cc1 | ON=C(C[SiH3])c1ccc(C(F)(F)F)cc1 | -20.2 | -19.7 | >99 |
| OC=CC(CS)c1ccc(Cl)cc1 | O=CCC(CS)c1ccc(Cl)cc1 | -7.3 | -7.9 | >99 |
| COC(O)=CSSCc1ccc([N+](=O)[O-])cc1 | COC(=O)CSSCc1ccc([N+](=O)[O-])cc1 | -20.1 | -20.6 | >99 |
| CSN1CCC(=[N+]([O-])O)CC1=O | CSN1CCC([N+](=O)[O-])CC1=O | -11.5 | -10.9 | >99 |
| CSN1CCC([N+](=O)[O-])C=C1O | CSN1CCC([N+](=O)[O-])CC1=O | -16.1 | -16.2 | >99 |
| CSN1CCC(=[N+]([O-])O)C=C1O | CSN1CCC([N+](=O)[O-])CC1=O | -22.2 | -22.2 | >99 |
| C1=NC2=NCC2=CN1 | c1ncc2c(n1)NC2 | -14.7 | -14.4 | >99 |
| C1=NC=C2CN=C2N1 | c1ncc2c(n1)NC2 | -12.8 | -12.6 | >99 |
| C=C(O)c1ccnc(C)n1 | CC(=O)c1ccnc(C)n1 | -7.1 | -7.9 | >99 |
| C=C1N=C(C(=C)O)C=CN1 | CC(=O)c1ccnc(C)n1 | -29.2 | -30.5 | >99 |
| C=C1N=CC=C(C(=C)O)N1 | CC(=O)c1ccnc(C)n1 | -35.6 | -36.4 | >99 |
| C=C1N=C(C(C)=O)C=CN1 | CC(=O)c1ccnc(C)n1 | -23.0 | -23.3 | >99 |
| COC(=O)c1cccc(CC=C(O)O)c1 | COC(=O)c1cccc(CCC(=O)O)c1 | -25.9 | -25.5 | >99 |
| COCN=C(O)OCCO | COCNC(=O)OCCO | -18.3 | -18.4 | >99 |
| CC(C)CC(S)=C1C=CC(=N)C=C1 | CC(C)CC(=S)c1ccc(N)cc1 | -19.2 | -18.6 | >99 |
| CC(C)C=C(S)C1C=CC(=N)C=C1 | CC(C)CC(=S)c1ccc(N)cc1 | -29.3 | -28.2 | >99 |
| CC(C)C=C(S)c1ccc(N)cc1 | CC(C)CC(=S)c1ccc(N)cc1 | -2.6 | -1.8 | 96 |
| CC(C)C=C(S)C1=CCC(=N)C=C1 | CC(C)CC(=S)c1ccc(N)cc1 | -29.6 | -28.3 | >99 |
| CC(C)C=CCC(=O)CC#N | CC(C)CC=CC(=O)CC#N | -1.6 | -1.4 | 91 |
| CC(C)CC=CC(O)=CC#N | CC(C)CC=CC(=O)CC#N | -2.0 | -2.2 | 98 |
| CC(C)C=CC=C(O)CC#N | CC(C)CC=CC(=O)CC#N | -7.5 | -7.5 | >99 |
| CC(C)C=CCC(O)=CC#N | CC(C)CC=CC(=O)CC#N | -4.9 | -4.9 | >99 |